# Molecules in contact (calculated, gas phase, best geometry found, against the relaxed molecules far apart, from a machine-learned potential, ±0.4 kJ/mol)

pair: binding energy (kJ/mol) | closest contact
- C (methane) with c1cnc[nH]1: 6.5 | H···N 2.88 Å
- OC=O with S=C=S (carbon disulfide): 11.2 | H···S 2.55 Å
- C=CCCCF with CCO (ethanol): 23.2 | F···H 1.98 Å
- C[N+](C)(C)C (tetramethylammonium) with C1=CCC=C1 (cyclopentadiene): 35.6 | H···H 2.42 Å